Geometry and vibrations, computed (isolated molecules, Å, at the energy minimum):

C=CC[C@H](C=C)C[C@@H](C=C)CC=C, C13H20

33
C=CC[C@H](C=C)C[C@@H](C=C)CC=C C13H20
C -1.1935 2.4923 3.5775
C -1.6315 1.9103 2.4627
C -0.8393 1.7903 1.2003
C -0.6342 0.3356 0.7500
C 0.1442 -0.4304 1.7758
C -0.2873 -1.5237 2.4018
C 0.0892 0.3128 -0.6016
C 0.2056 -1.0677 -1.2354
C -1.0897 -1.6217 -1.7606
C -2.2408 -0.9684 -1.9167
C 1.2437 -1.0709 -2.3745
C 2.6410 -0.8439 -1.8923
C 3.4285 0.1546 -2.2892
H -1.8068 2.5458 4.4652
H -0.2041 2.9283 3.6282
H -2.6257 1.4748 2.4508
H -1.3518 2.3244 0.3945
H 0.1346 2.2700 1.3319
H -1.6146 -0.1362 0.6434
H 1.1338 -0.0417 2.0039
H 0.3225 -2.0337 3.1338
H -1.2688 -1.9321 2.1978
H 1.0956 0.7157 -0.4574
H -0.4126 0.9914 -1.2979
H 0.5681 -1.7635 -0.4703
H -1.0455 -2.6613 -2.0717
H -2.3612 0.0677 -1.6316
H -3.1032 -1.4631 -2.3397
H 0.9728 -0.3106 -3.1112
H 1.1946 -2.0385 -2.8818
H 3.0177 -1.5553 -1.1635
H 4.4345 0.2650 -1.9109
H 3.0846 0.8839 -3.0115

Frequencies (harmonic, cm-1): 24, 40, 56, 71, 73, 86, 101, 118, 133, 199, 221, 294, 307, 322, 347, 357, 398, 426, 461, 513, 548, 633, 646, 674, 715, 820, 864, 884, 929, 932, 934, 934, 935, 945, 951, 989, 1016, 1019, 1021, 1030, 1032, 1045, 1063, 1078, 1099, 1137, 1161, 1191, 1231, 1246, 1269, 1282, 1293, 1316, 1322, 1324, 1333, 1341, 1356, 1360, 1383, 1411, 1454, 1457, 1457, 1465, 1485, 1486, 1502, 1689, 1693, 1694, 1695, 3010, 3013, 3019, 3023, 3040, 3059, 3068, 3069, 3121, 3133, 3135, 3137, 3141, 3144, 3145, 3151, 3232, 3233, 3234, 3235
Zero-point energy: 769.6 kJ/mol
Entropy at 298.15 K (vibrations below 60 cm^-1 counted as 60): 530.0 J/(mol K)
Rotational constants (GHz): 1.015, 0.422, 0.372

C=CC[C@H](C=C)C[C@H](C=C)CF, C11H17F

29
C=CC[C@H](C=C)C[C@H](C=C)CF C11H17F
C 0.3034 -2.2145 -2.7840
C 0.4916 -0.9155 -2.5553
C 0.9065 -0.3512 -1.2331
C -0.1319 0.6152 -0.6414
C -0.3340 1.7971 -1.5419
C -1.4831 2.1171 -2.1343
C 0.2851 1.1102 0.7475
C 0.4421 0.0152 1.8085
C -0.8105 -0.7952 1.9630
C -0.8787 -2.1132 1.7843
C 0.8514 0.6311 3.1347
F -0.1404 1.4907 3.5942
H 0.4569 -2.9491 -2.0036
H -0.0068 -2.5770 -3.7531
H 0.3195 -0.2064 -3.3569
H 1.8547 0.1882 -1.3392
H 1.0794 -1.1762 -0.5408
H -1.0815 0.0800 -0.5556
H 0.5371 2.4289 -1.6979
H -2.3680 1.5079 -2.0026
H -1.5694 2.9919 -2.7627
H 1.2315 1.6548 0.6621
H -0.4583 1.8281 1.0990
H 1.2594 -0.6576 1.5316
H -1.7027 -0.2434 2.2391
H -1.8063 -2.6518 1.9122
H -0.0051 -2.6889 1.5048
H 0.9943 -0.1350 3.8956
H 1.7639 1.2185 3.0257

Frequencies (harmonic, cm-1): 27, 52, 65, 77, 85, 102, 104, 153, 195, 236, 271, 301, 317, 345, 383, 422, 459, 519, 607, 632, 706, 737, 810, 852, 888, 934, 938, 939, 952, 956, 964, 988, 1022, 1022, 1028, 1039, 1064, 1094, 1129, 1143, 1159, 1202, 1234, 1268, 1271, 1298, 1311, 1314, 1323, 1329, 1334, 1355, 1372, 1391, 1420, 1455, 1466, 1466, 1486, 1492, 1516, 1692, 1692, 1693, 3005, 3014, 3032, 3043, 3054, 3081, 3082, 3111, 3122, 3138, 3139, 3144, 3155, 3161, 3233, 3234, 3234
Zero-point energy: 664.4 kJ/mol
Entropy at 298.15 K (vibrations below 60 cm^-1 counted as 60): 501.0 J/(mol K)
Rotational constants (GHz): 1.172, 0.532, 0.425

C=CC[C@H](C=C)C[C@@H](C=C)CF, C11H17F

29
C=CC[C@H](C=C)C[C@@H](C=C)CF C11H17F
C 1.5295 2.4793 -2.0239
C 1.4309 1.1506 -2.0161
C 0.1524 0.3882 -2.1638
C -0.1913 -0.4469 -0.9180
C -1.3475 -1.3525 -1.2141
C -1.3170 -2.6820 -1.1350
C -0.5181 0.4636 0.2714
C -0.5851 -0.2716 1.6059
C 0.7502 -0.6837 2.1631
C 1.9470 -0.3282 1.6965
C -1.3121 0.6007 2.6150
F -1.4612 -0.0714 3.8212
H 0.6543 3.1031 -2.1534
H 2.4818 2.9764 -1.9079
H 2.3299 0.5559 -1.8836
H -0.6683 1.0797 -2.3744
H 0.2310 -0.2891 -3.0175
H 0.6737 -1.0662 -0.6663
H -2.2687 -0.8593 -1.5144
H -0.4168 -3.2038 -0.8363
H -2.1861 -3.2805 -1.3667
H -1.4863 0.9371 0.0753
H 0.2118 1.2736 0.3285
H -1.1914 -1.1744 1.4786
H 0.7020 -1.3050 3.0496
H 2.0689 0.2943 0.8204
H 2.8489 -0.6572 2.1921
H -2.3106 0.8544 2.2585
H -0.7517 1.5149 2.8152

Frequencies (harmonic, cm-1): 30, 54, 70, 78, 86, 116, 123, 160, 198, 222, 275, 323, 343, 358, 392, 427, 456, 502, 589, 643, 682, 704, 812, 859, 891, 937, 939, 942, 944, 955, 1019, 1022, 1024, 1034, 1035, 1047, 1061, 1089, 1113, 1137, 1168, 1183, 1237, 1257, 1272, 1290, 1301, 1321, 1325, 1331, 1346, 1366, 1392, 1401, 1422, 1457, 1459, 1466, 1489, 1504, 1519, 1690, 1690, 1695, 3012, 3022, 3026, 3045, 3048, 3072, 3075, 3106, 3124, 3134, 3143, 3143, 3148, 3165, 3234, 3234, 3236
Zero-point energy: 665.4 kJ/mol
Entropy at 298.15 K (vibrations below 60 cm^-1 counted as 60): 496.6 J/(mol K)
Rotational constants (GHz): 1.055, 0.556, 0.453